# Deprotonation enthalpies, computed (isolated molecules, 298.15 K, ±1.8 kJ/mol)

## OC=NO

ion formed: atom | deprotonation enthalpy (kJ/mol)
- [O-]C=NO: O | 1428

## OCCC=NO

- [O-]N=CCCO: O | 1468
- [O-]CCC=NO: O | 1552

## ON=CC1CC1

- [O-]N=CC1CC1: O | 1529

## ON=CC1CCC1

- [O-]N=CC1CCC1: O | 1520

## ON=CC1CO1

- [O-]N=CC1CO1: O | 1497

## ON=CCCl

- [O-]N=CCCl: O | 1480

## ON=CCc1ccccc1

- [O-]N=CCc1ccccc1: O | 1498

## ON=COC(F)(F)F

- [O-]N=COC(F)(F)F: O | 1475

## ON=C[SiH3]

- [O-]N=C[SiH3]: O | 1480

## ON=Cc1ccc(C(F)(F)F)cc1

- [O-]N=Cc1ccc(C(F)(F)F)cc1: O | 1442

## ON=Cc1ccccc1

- [O-]N=Cc1ccccc1: O | 1479

## ON=Cc1ccco1

- [O-]N=Cc1ccco1: O | 1479